# Reaction thermochemistry (computed, gas phase, 298.15 K, machine-learned potential, ±3 kJ/mol)

reaction	type	heat of reaction (kJ/mol)	Gibbs energy of reaction (kJ/mol)
Clc1ccsc1 + O[N+](=O)[O-] ⇌ O=[N+]([O-])c1sccc1Cl + O	nitration of the aromatic ring with nitric acid	-92.8	-87.2
Clc1ccsc1 + ClCl ⇌ Clc1cscc1Cl + Cl	chlorination of the aromatic ring	-110.3	-106.7
Clc1cscc1Cc1ccccc1 + ClCl ⇌ Clc1ccccc1Cc1cscc1Cl + Cl	chlorination of the aromatic ring	-123.3	-118.9
Clc1cscc1Cc1ccccc1 + ClCl ⇌ Clc1scc(Cc2ccccc2)c1Cl + Cl	chlorination of the aromatic ring	-98.7	-95.5